## Enthalpies of isomers (calculated, gas phase, 298.15 K)

### C10H18FNO3S2 (±0.3 kcal/mol)

isomer: relative enthalpy (kcal/mol)
NS(=O)(=O)[C@@H](O)C[C@H]1C[C@@H]2CCS[C@@H]2C[C@@H]1F: 0.0
NS(=O)(=O)[C@@H](O)C[C@@H]1C[C@@H]2CCS[C@@H]2C[C@H]1F: 0.4
NS(=O)(=O)[C@@H](O)C[C@@H]1C[C@H]2CCS[C@@H]2C[C@@H]1F: 2.4
NS(=O)(=O)[C@@H](O)C[C@@H]1C[C@@H]2CCS[C@@H]2C[C@@H]1F: 3.2

### C12H16OSi (±0.2 kcal/mol)

C=C[C@@H](Cc1ccccc1)O/C=C/[SiH3]: 0.0
C=C[C@@H](Cc1ccccc1)O/C=C\[SiH3]: 0.6

### C7H12N2O2 (±0.2 kcal/mol)

C=C[C@@H]1CCC[C@@H]([N+](=O)[O-])N1: 0.0
C=C[C@@H]1CCC[C@H]([N+](=O)[O-])N1: 3.6

### C17H36N2O3SSi (±1 kcal/mol)

CC(C)CS[C@@H]1NCCC[C@@H](C[C@H](O)C(N)=O)[C@H]1[C@H](O)[Si](C)(C)C: 0.0
CC(=O)C(C)(C)[C@@H]1CC[C@H](N(C)CS(N)(=O)=O)C[C@H]([Si](C)(C)C)C1: 11.4
CCN(C)[C@@]1([Si](C)(C)CS(N)(=O)=O)CC[C@@]2(C)CC[C@H](OC)[C@H]2C1: 22.2

### C7H14N2O2 (±0.2 kcal/mol)

CN(C)C(=O)/C=C/[C@@H](O)CN: 0.0
CN(C)C(=O)/C=C\[C@@H](O)CN: 0.2

### C12H13FO (±0.2 kcal/mol)

C=C(C)C/C(O)=C/c1ccc(F)cc1: 0.0
C=C(C)C/C(O)=C\c1ccc(F)cc1: 2.2

### C10H7NO2 (±0.2 kcal/mol)

C=C/C=C(/C(=O)C#N)c1ccco1: 0.0
C=C/C=C(\C(=O)C#N)c1ccco1: 3.3

### C11H11NO3 (±0.7 kcal/mol)

C=CCC(=O)c1ccncc1C(=O)OC: 0.0
C=CO[C@@H](/C=C/c1ccccc1)[N+](=O)[O-]: 75.8
C=CO[C@@H](C=C)c1ccc([N+](=O)[O-])cc1: 78.6